Reaction enthalpies from bond strengths (computed, gas phase, 298.15 K, bond dissociation enthalpies in kJ/mol, ±2 kJ/mol)

CC(C)c1nc(CN)co1 + hydrogen chloride, Cl → CC(C)c1nc(Cl)co1 + methylamine, CN: ΔH 57 kJ/mol
  broken: C-C in CC(C)c1nc(CN)co1 433, Cl-H in hydrogen chloride, Cl 431
  formed: C-Cl in CC(C)c1nc(Cl)co1 419, C-H in methylamine, CN 388